# Reaction enthalpies from bond strengths, calculated (gas phase, 298.15 K, bond dissociation enthalpies in kJ/mol, ±1.9 kJ/mol)

SCC1CCC1 + C (methane) -> CCC1CCC1 (ethylcyclobutane) + S (hydrogen sulfide)
Broken: C-S in SCC1CCC1 311.6, C-H in C (methane) 438.0
Formed: C-C in CCC1CCC1 (ethylcyclobutane) 370.8, S-H in S (hydrogen sulfide) 380.5
ΔH = 749.6 - 751.3 = -1.7 kJ/mol

SCC1CO1 + O (water) -> OC(S)C1CO1 + [H][H] (hydrogen)
Broken: C-H in SCC1CO1 381.6, O-H in O (water) 496.4
Formed: C-O in OC(S)C1CO1 367.3, H-H in [H][H] (hydrogen) 435.4
ΔH = 878.0 - 802.7 = 75.3 kJ/mol

SCCCl + O (water) -> OC(Cl)CS + [H][H] (hydrogen)
Broken: C-H in SCCCl 405.1, O-H in O (water) 496.4
Formed: C-O in OC(Cl)CS 406.8, H-H in [H][H] (hydrogen) 435.4
ΔH = 901.5 - 842.2 = 59.3 kJ/mol

SCc1ccncc1 + ClCl (chlorine) -> Cl (hydrogen chloride) + SC(Cl)c1ccncc1
Broken: H-C in SCc1ccncc1 350.6, Cl-Cl in ClCl (chlorine) 242.0
Formed: H-Cl in Cl (hydrogen chloride) 431.1, C-Cl in SC(Cl)c1ccncc1 272.4
ΔH = 592.6 - 703.5 = -110.9 kJ/mol

C#CCCS(N)(=O)=O + O (water) -> C#CCO (hydroxymethylacetylene) + CS(N)(=O)=O
Broken: C-C in C#CCCS(N)(=O)=O 338.9, O-H in O (water) 496.4
Formed: C-O in C#CCO (hydroxymethylacetylene) 337.1, C-H in CS(N)(=O)=O 437.2
ΔH = 835.3 - 774.3 = 61.0 kJ/mol

C=CCCS(N)(=O)=O + ClCl (chlorine) -> C=CCCl + NS(=O)(=O)CCl
Broken: C-C in C=CCCS(N)(=O)=O 326.5, Cl-Cl in ClCl (chlorine) 242.0
Formed: C-Cl in C=CCCl 290.4, C-Cl in NS(=O)(=O)CCl 342.5
ΔH = 568.5 - 632.9 = -64.4 kJ/mol